## Reaction enthalpies from bond strengths, calculated (isolated molecules, 298.15 K, bond dissociation enthalpies in kcal/mol, machine-learned potential, ±0.6 kcal/mol)

NC(=O)COc1cccc(Br)c1 + CCl -> C + NC(=O)C(Cl)Oc1cccc(Br)c1: ΔH -3.7 kcal/mol
  broken: H-C in NC(=O)COc1cccc(Br)c1 91.1, C-Cl in CCl 83.6
  formed: H-C in C 104.7, C-Cl in NC(=O)C(Cl)Oc1cccc(Br)c1 73.7

NC(=O)COc1cccc(Cc2ccccc2)c1 + BrBr -> NC(=O)COc1cccc(Br)c1 + BrCc1ccccc1: ΔH -2.6 kcal/mol
  broken: C-C in NC(=O)COc1cccc(Cc2ccccc2)c1 91.7, Br-Br in BrBr 46.0
  formed: C-Br in NC(=O)COc1cccc(Br)c1 81.8, C-Br in BrCc1ccccc1 58.5

NC(=O)COc1cccc(N)c1 + F -> NF + Nc1cccc(OCC=O)c1: ΔH 78.5 kcal/mol
  broken: N-C in NC(=O)COc1cccc(N)c1 101.9, F-H in F 136.3
  formed: N-F in NF 69.7, C-H in Nc1cccc(OCC=O)c1 90.0

NC(=O)c1cccc(OCBr)c1 + ClCl -> Cl + NC(=O)c1cccc(OC(Cl)Br)c1: ΔH -25.1 kcal/mol
  broken: H-C in NC(=O)c1cccc(OCBr)c1 97.3, Cl-Cl in ClCl 57.8
  formed: H-Cl in Cl 103.0, C-Cl in NC(=O)c1cccc(OC(Cl)Br)c1 77.2